Effects of one substituent (computed, gas phase, 298.15 K, ±2 kJ/mol):

Bond dissociation enthalpy:

substituent: molecule; product; bond dissociation enthalpy (kJ/mol)
- ethynyl: C#CCOC(=O)CC1CO1; C#C[CH2] + [O]C(=O)CC1CO1; 315
- acetamido: CC(=O)NCOC(=O)CC1CO1; [CH2]NC(C)=O + [O]C(=O)CC1CO1; 366
- H: COC(=O)CC1CO1; [CH3] + [O]C(=O)CC1CO1; 370
- methoxy: COCOC(=O)CC1CO1; [CH2]OC + [O]C(=O)CC1CO1; 378
- allyl: C=CCCOC(=O)CC1CO1; [CH2]CC=C + [O]C(=O)CC1CO1; 381
- trifluoromethoxy: O=C(CC1CO1)OCOC(F)(F)F; [O]C(=O)CC1CO1 + [CH2]OC(F)(F)F; 382

- cyclopropyl: C#CCC#CCC1CC1; C#C[CH2] + [C]#CCC1CC1; 462
- methylthio: C#CCC#CCSC; C#C[CH2] + [C]#CCSC; 463
- ethynyl: C#CCC#CCC#C; C#C[CH2] + [C]#CCC#C; 464
- formyl: C#CCC#CCC=O; C#C[CH2] + [C]#CCC=O; 465
- methoxycarbonyl: C#CCC#CCC(=O)OC; C#C[CH2] + [C]#CCC(=O)OC; 466
- fluoro: C#CCC#CCF; C#C[CH2] + [C]#CCF; 466
- chloro: C#CCC#CCCl; C#C[CH2] + [C]#CCCl; 466
- bromo: C#CCC#CCBr; C#C[CH2] + [C]#CCBr; 467

Proton affinity:

substituent: molecule; product; proton affinity (kJ/mol)
- mercapto: O=C(OCS)C(O)C1CC1; OC(C(=[OH+])OCS)C1CC1; 847
- formyl: O=CCOC(=O)C(O)C1CC1; O=CCOC(=[OH+])C(O)C1CC1; 851
- H: COC(=O)C(O)C1CC1; COC(=[OH+])C(O)C1CC1; 852
- methoxy: COCOC(=O)C(O)C1CC1; COCOC(=[OH+])C(O)C1CC1; 862
- vinyl: C=CCOC(=O)C(O)C1CC1; C=CCOC(=[OH+])C(O)C1CC1; 864
- ethyl: CCCOC(=O)C(O)C1CC1; CCCOC(=[OH+])C(O)C1CC1; 865
- cyclopropyl: O=C(OCC1CC1)C(O)C1CC1; OC(C(=[OH+])OCC1CC1)C1CC1; 869
- tert-butyl: CC(C)(C)COC(=O)C(O)C1CC1; CC(C)(C)COC(=[OH+])C(O)C1CC1; 870